## Computed reaction enthalpies from bond strengths (isolated molecules, 298.15 K, bond dissociation enthalpies in kcal/mol, machine-learned potential, ±0.5 kcal/mol)

C=C(C)c1nnon1 + ClCl -> C=C(CCl)c1nnon1 + Cl: ΔH -25.2 kcal/mol
  broken: C-H in C=C(C)c1nnon1 90.1, Cl-Cl in ClCl 57.8
  formed: C-Cl in C=C(CCl)c1nnon1 70.1, H-Cl in Cl 103.0